**Effects of one substituent (calculated, gas phase, 298.15 K, ±0.5 kcal/mol)**

Bond dissociation enthalpy

substituent: molecule | product | bond dissociation enthalpy (kcal/mol)
formyl: O=CC1CCN([N+](=O)[O-])CC1 | O=CC1C[CH]N([N+](=O)[O-])CC1 + [H] | 93.1
chloro: O=[N+]([O-])N1CCC(Cl)CC1 | O=[N+]([O-])N1[CH]CC(Cl)CC1 + [H] | 94.5
carbamoyl: NC(=O)C1CCN([N+](=O)[O-])CC1 | NC(=O)C1C[CH]N([N+](=O)[O-])CC1 + [H] | 93.1
hydroxymethyl: O=[N+]([O-])N1CCC(CO)CC1 | O=[N+]([O-])N1[CH]CC(CO)CC1 + [H] | 94.0
trifluoromethyl: O=[N+]([O-])N1CCC(C(F)(F)F)CC1 | O=[N+]([O-])N1[CH]CC(C(F)(F)F)CC1 + [H] | 93.4
mercapto: O=[N+]([O-])N1CCC(S)CC1 | O=[N+]([O-])N1[CH]CC(S)CC1 + [H] | 93.1
aminomethyl: NCC1CCN([N+](=O)[O-])CC1 | NCC1C[CH]N([N+](=O)[O-])CC1 + [H] | 92.8
H: O=[N+]([O-])N1CCCCC1 | O=[N+]([O-])N1[CH]CCCC1 + [H] | 93.0
phenyl: O=[N+]([O-])N1CCC(c2ccccc2)CC1 | O=[N+]([O-])N1[CH]CC(c2ccccc2)CC1 + [H] | 93.2
fluoro: O=[N+]([O-])N1CCC(F)CC1 | O=[N+]([O-])N1[CH]CC(F)CC1 + [H] | 94.7
carboxy: O=C(O)C1CCN([N+](=O)[O-])CC1 | O=C(O)C1C[CH]N([N+](=O)[O-])CC1 + [H] | 93.4
bromo: O=[N+]([O-])N1CCC(Br)CC1 | O=[N+]([O-])N1[CH]CC(Br)CC1 + [H] | 94.4

methylsulfonyl: CC(=O)CC(N)CS(C)(=O)=O | CC(=O)C[CH]CS(C)(=O)=O + [NH2] | 83.8
H: CC(=O)CC(C)N | C[CH]CC(C)=O + [NH2] | 87.6
carboxy: CC(=O)CC(N)CC(=O)O | CC(=O)C[CH]CC(=O)O + [NH2] | 88.9
benzyl: CC(=O)CC(N)CCc1ccccc1 | CC(=O)C[CH]CCc1ccccc1 + [NH2] | 85.3
mercapto: CC(=O)CC(N)CS | CC(=O)C[CH]CS + [NH2] | 87.2
cyclopropyl: CC(=O)CC(N)CC1CC1 | CC(=O)C[CH]CC1CC1 + [NH2] | 87.6
amino: CC(=O)CC(N)CN | CC(=O)C[CH]CN + [NH2] | 88.1
hydroxymethyl: CC(=O)CC(N)CCO | CC(=O)C[CH]CCO + [NH2] | 85.4
aminomethyl: CC(=O)CC(N)CCN | CC(=O)C[CH]CCN + [NH2] | 85.8
carbamoyl: CC(=O)CC(N)CC(N)=O | CC(=O)C[CH]CC(N)=O + [NH2] | 87.5
fluoro: CC(=O)CC(N)CF | CC(=O)C[CH]CF + [NH2] | 88.5
methoxy: COCC(N)CC(C)=O | COC[CH]CC(C)=O + [NH2] | 88.6

Deprotonation enthalpy

substituent: molecule | product | deprotonation enthalpy (kcal/mol)
carbamoyl: NC(=O)CC(=O)OO | NC(=O)[CH-]C(=O)OO | 333.8
methylsulfinyl: CS(=O)CC(=O)OO | CS(=O)[CH-]C(=O)OO | 338.6
dimethylphosphino: CP(C)CC(=O)OO | CP(C)[CH-]C(=O)OO | 347.9
formyl: O=CCC(=O)OO | O=C[CH-]C(=O)OO | 327.6
trimethylsilyl: C[Si](C)(C)CC(=O)OO | C[Si](C)(C)[CH-]C(=O)OO | 349.9
cyclopropyl: O=C(CC1CC1)OO | O=C([CH-]C1CC1)OO | 357.8
acetoxy: CC(=O)OCC(=O)OO | CC(=O)O[CH-]C(=O)OO | 352.1
propargyl: C#CCCC(=O)OO | C#CC[CH-]C(=O)OO | 355.0
ethynyl: C#CCC(=O)OO | C#C[CH-]C(=O)OO | 340.8
cyano: N#CCC(=O)OO | N#C[CH-]C(=O)OO | 327.8
4-chlorophenyl: O=C(Cc1ccc(Cl)cc1)OO | O=C([CH-]c1ccc(Cl)cc1)OO | 337.5
fluoro: O=C(CF)OO | O=C([CH-]F)OO | 356.7